Proton affinities of O=C1CC(C2CC2)CN1S, computed (gas phase, 298.15 K, machine-learned potential, ±2 kJ/mol)

| ion formed | atom | proton affinity (kJ/mol) |
| --- | --- | --- |
| [OH+]=C1CC(C2CC2)CN1S | O | 898 |